Electron affinities of radicals (computed, gas phase, 298.15 K, ±0.6 kcal/mol)

radical	anion	electron affinity (kcal/mol)
COC(=O)c1cccc2c1[N]C(C(C)(C)C)=C2	COC(=O)c1cccc2cc(C(C)(C)C)[n-]c12	63.8